Bond dissociation enthalpies, calculated (isolated molecules, 298.15 K, from a machine-learned potential, ±0.5 kcal/mol)

O=COCC1CO1:

{"bond": "C-O", "radicals_formed": "[O]C=O + [CH2]C1CO1", "bond_dissociation_enthalpy_kcal_per_mol": 88.2}
{"bond": "C-C", "radicals_formed": "[CH2]OC=O + [CH]1CO1", "bond_dissociation_enthalpy_kcal_per_mol": 94.8}
{"bond": "C-H", "radicals_formed": "O=CO[CH]C1CO1 + hydrogen atom ([H])", "bond_dissociation_enthalpy_kcal_per_mol": 96.3}
{"bond": "C-H", "radicals_formed": "O=[C]OCC1CO1 + hydrogen atom ([H])", "bond_dissociation_enthalpy_kcal_per_mol": 99.3}
{"bond": "C-O", "radicals_formed": "formyl radical ([CH]=O) + [O]CC1CO1", "bond_dissociation_enthalpy_kcal_per_mol": 100.0}
{"bond": "C-H", "radicals_formed": "O=COC[C]1CO1 + hydrogen atom ([H])", "bond_dissociation_enthalpy_kcal_per_mol": 103.4}
{"bond": "C-H", "radicals_formed": "O=COCC1[CH]O1 + hydrogen atom ([H])", "bond_dissociation_enthalpy_kcal_per_mol": 103.6}

CSCN=CCC1CC1:

{"bond": "C-S", "radicals_formed": "C[S] + [CH2]N=CCC1CC1", "bond_dissociation_enthalpy_kcal_per_mol": 61.6}
{"bond": "C-N", "radicals_formed": "[CH2]SC + [N]=CCC1CC1", "bond_dissociation_enthalpy_kcal_per_mol": 67.2}
{"bond": "C-S", "radicals_formed": "methyl radical ([CH3]) + [S]CN=CCC1CC1", "bond_dissociation_enthalpy_kcal_per_mol": 74.4}
{"bond": "C-H", "radicals_formed": "CS[CH]N=CCC1CC1 + hydrogen atom ([H])", "bond_dissociation_enthalpy_kcal_per_mol": 83.1}
{"bond": "C-H", "radicals_formed": "CSCN=C[CH]C1CC1 + hydrogen atom ([H])", "bond_dissociation_enthalpy_kcal_per_mol": 84.4}
{"bond": "C-C", "radicals_formed": "[CH2]C=NCSC + [CH]1CC1", "bond_dissociation_enthalpy_kcal_per_mol": 87.1}
{"bond": "C-C", "radicals_formed": "[CH]=NCSC + [CH2]C1CC1", "bond_dissociation_enthalpy_kcal_per_mol": 88.1}
{"bond": "C-H", "radicals_formed": "[CH2]SCN=CCC1CC1 + hydrogen atom ([H])", "bond_dissociation_enthalpy_kcal_per_mol": 94.5}
{"bond": "C-H", "radicals_formed": "CSCN=[C]CC1CC1 + hydrogen atom ([H])", "bond_dissociation_enthalpy_kcal_per_mol": 97.6}
{"bond": "C-H", "radicals_formed": "CSCN=CC[C]1CC1 + hydrogen atom ([H])", "bond_dissociation_enthalpy_kcal_per_mol": 106.6}
{"bond": "C-H", "radicals_formed": "CSCN=CCC1[CH]C1 + hydrogen atom ([H])", "bond_dissociation_enthalpy_kcal_per_mol": 108.8}

C#CC=CCN(C)C:

{"bond": "C-N", "radicals_formed": "C#CC=C[CH2] + C[N]C", "bond_dissociation_enthalpy_kcal_per_mol": 61.1}
{"bond": "C-H", "radicals_formed": "C#CC=C[CH]N(C)C + hydrogen atom ([H])", "bond_dissociation_enthalpy_kcal_per_mol": 74.0}
{"bond": "C-N", "radicals_formed": "C#CC=CC[N]C + methyl radical ([CH3])", "bond_dissociation_enthalpy_kcal_per_mol": 79.0}
{"bond": "C-H", "radicals_formed": "C#CC=CCN([CH2])C + hydrogen atom ([H])", "bond_dissociation_enthalpy_kcal_per_mol": 92.5}
{"bond": "C-C", "radicals_formed": "[CH]=CC#C + [CH2]N(C)C", "bond_dissociation_enthalpy_kcal_per_mol": 95.5}
{"bond": "C-H", "radicals_formed": "C#C[C]=CCN(C)C + hydrogen atom ([H])", "bond_dissociation_enthalpy_kcal_per_mol": 102.0}
{"bond": "C-H", "radicals_formed": "C#CC=[C]CN(C)C + hydrogen atom ([H])", "bond_dissociation_enthalpy_kcal_per_mol": 110.4}
{"bond": "C-H", "radicals_formed": "[C]#CC=CCN(C)C + hydrogen atom ([H])", "bond_dissociation_enthalpy_kcal_per_mol": 130.2}
{"bond": "C-C", "radicals_formed": "[C]#C + [CH]=CCN(C)C", "bond_dissociation_enthalpy_kcal_per_mol": 138.8}

C#CCC(C)(C)C=C:

{"bond": "C-C", "radicals_formed": "C#C[CH2] + C=C[C](C)C", "bond_dissociation_enthalpy_kcal_per_mol": 62.3}
{"bond": "C-C", "radicals_formed": "C#CC[C](C)C=C + methyl radical ([CH3])", "bond_dissociation_enthalpy_kcal_per_mol": 74.5}
{"bond": "C-H", "radicals_formed": "C#C[CH]C(C)(C)C=C + hydrogen atom ([H])", "bond_dissociation_enthalpy_kcal_per_mol": 89.9}
{"bond": "C-C", "radicals_formed": "C#CC[C](C)C + vinyl radical ([CH]=C)", "bond_dissociation_enthalpy_kcal_per_mol": 98.4}
{"bond": "C-H", "radicals_formed": "C#CCC([CH2])(C)C=C + hydrogen atom ([H])", "bond_dissociation_enthalpy_kcal_per_mol": 102.5}
{"bond": "C-H", "radicals_formed": "C#CCC(C)(C)[C]=C + hydrogen atom ([H])", "bond_dissociation_enthalpy_kcal_per_mol": 107.8}
{"bond": "C-H", "radicals_formed": "[CH]=CC(C)(C)CC#C + hydrogen atom ([H])", "bond_dissociation_enthalpy_kcal_per_mol": 110.4}
{"bond": "C-C", "radicals_formed": "[C]#C + [CH2]C(C)(C)C=C", "bond_dissociation_enthalpy_kcal_per_mol": 126.2}
{"bond": "C-H", "radicals_formed": "[C]#CCC(C)(C)C=C + hydrogen atom ([H])", "bond_dissociation_enthalpy_kcal_per_mol": 133.2}

CCCC(C)CCN:

{"bond": "C-C", "radicals_formed": "[CH2]C(C)CCC + [CH2]N", "bond_dissociation_enthalpy_kcal_per_mol": 81.3}
{"bond": "C-N", "radicals_formed": "[CH2]CC(C)CCC + amino radical ([NH2])", "bond_dissociation_enthalpy_kcal_per_mol": 84.7}
{"bond": "C-C", "radicals_formed": "[CH2]CC + C[CH]CCN", "bond_dissociation_enthalpy_kcal_per_mol": 86.3}
{"bond": "C-C", "radicals_formed": "C[CH]CCC + [CH2]CN", "bond_dissociation_enthalpy_kcal_per_mol": 86.8}
{"bond": "C-C", "radicals_formed": "CCC[CH]CCN + methyl radical ([CH3])", "bond_dissociation_enthalpy_kcal_per_mol": 87.3}
{"bond": "C-C", "radicals_formed": "ethyl radical ([CH2]C) + [CH2]C(C)CCN", "bond_dissociation_enthalpy_kcal_per_mol": 88.0}
{"bond": "C-C", "radicals_formed": "methyl radical ([CH3]) + [CH2]CC(C)CCN", "bond_dissociation_enthalpy_kcal_per_mol": 89.1}
{"bond": "C-H", "radicals_formed": "CCCC(C)C[CH]N + hydrogen atom ([H])", "bond_dissociation_enthalpy_kcal_per_mol": 91.6}
{"bond": "C-H", "radicals_formed": "CCC[C](C)CCN + hydrogen atom ([H])", "bond_dissociation_enthalpy_kcal_per_mol": 96.6}
{"bond": "C-H", "radicals_formed": "C[CH]CC(C)CCN + hydrogen atom ([H])", "bond_dissociation_enthalpy_kcal_per_mol": 98.1}
{"bond": "C-H", "radicals_formed": "CC[CH]C(C)CCN + hydrogen atom ([H])", "bond_dissociation_enthalpy_kcal_per_mol": 98.4}
{"bond": "C-H", "radicals_formed": "CCCC(C)[CH]CN + hydrogen atom ([H])", "bond_dissociation_enthalpy_kcal_per_mol": 98.7}
{"bond": "N-H", "radicals_formed": "CCCC(C)CC[NH] + hydrogen atom ([H])", "bond_dissociation_enthalpy_kcal_per_mol": 99.3}
{"bond": "C-H", "radicals_formed": "[CH2]C(CCC)CCN + hydrogen atom ([H])", "bond_dissociation_enthalpy_kcal_per_mol": 101.2}
{"bond": "C-H", "radicals_formed": "[CH2]CCC(C)CCN + hydrogen atom ([H])", "bond_dissociation_enthalpy_kcal_per_mol": 101.3}

Cc1ncnnc1CF:

{"bond": "C-H", "radicals_formed": "Cc1ncnnc1[CH]F + hydrogen atom ([H])", "bond_dissociation_enthalpy_kcal_per_mol": 89.6}
{"bond": "C-H", "radicals_formed": "[CH2]c1ncnnc1CF + hydrogen atom ([H])", "bond_dissociation_enthalpy_kcal_per_mol": 92.0}
{"bond": "C-F", "radicals_formed": "[CH2]c1nncnc1C + fluorine atom ([F])", "bond_dissociation_enthalpy_kcal_per_mol": 99.4}
{"bond": "C-C", "radicals_formed": "Cc1[c]nncn1 + [CH2]F", "bond_dissociation_enthalpy_kcal_per_mol": 99.8}
{"bond": "C-C", "radicals_formed": "methyl radical ([CH3]) + FCc1[c]ncnn1", "bond_dissociation_enthalpy_kcal_per_mol": 100.3}
{"bond": "C-H", "radicals_formed": "Cc1n[c]nnc1CF + hydrogen atom ([H])", "bond_dissociation_enthalpy_kcal_per_mol": 110.2}

O=[N+]([O-])c1cocc1F:

{"bond": "C-N", "radicals_formed": "O=[N+][O-] + Fc1[c]coc1", "bond_dissociation_enthalpy_kcal_per_mol": 74.3}
{"bond": "C-H", "radicals_formed": "O=[N+]([O-])c1[c]occ1F + hydrogen atom ([H])", "bond_dissociation_enthalpy_kcal_per_mol": 122.3}
{"bond": "C-H", "radicals_formed": "O=[N+]([O-])c1co[c]c1F + hydrogen atom ([H])", "bond_dissociation_enthalpy_kcal_per_mol": 122.7}
{"bond": "C-F", "radicals_formed": "O=[N+]([O-])c1[c]coc1 + fluorine atom ([F])", "bond_dissociation_enthalpy_kcal_per_mol": 125.2}